Bonds broken and formed (computed, gas phase, 298.15 K, bond dissociation enthalpies in kJ/mol, ±2 kJ/mol):

COC(=O)C1CCCC(Cl)N1 + S -> SC1CCCC(Cl)N1 + COC=O: ΔH 34 kJ/mol
  broken: C-C in COC(=O)C1CCCC(Cl)N1 364, S-H in S 380
  formed: C-S in SC1CCCC(Cl)N1 294, C-H in COC=O 416

COC(=O)C1CCCC(N(C)C)N1 + Br -> COC(=O)C1CCCC(Br)N1 + CNC: ΔH -12 kJ/mol
  broken: C-N in COC(=O)C1CCCC(N(C)C)N1 311, Br-H in Br 365
  formed: C-Br in COC(=O)C1CCCC(Br)N1 295, N-H in CNC 393

COC(=O)C1CCCC(O)N1 + C -> CO + COC(=O)C1CCCCN1: ΔH 62 kJ/mol
  broken: O-C in COC(=O)C1CCCC(O)N1 393, C-H in C 438
  formed: O-C in CO 384, C-H in COC(=O)C1CCCCN1 385

COC(=O)C1CCCC(SC)N1 + N -> CSC1CCCC(C(N)=O)N1 + CO: ΔH 14 kJ/mol
  broken: C-O in COC(=O)C1CCCC(SC)N1 419, N-H in N 449
  formed: C-N in CSC1CCCC(C(N)=O)N1 416, O-H in CO 438